# Geometry and vibrations of NC[C@@H]1CC[C@H](C2CCC2)CC1, C11H21N, computed (gas phase, Å, at the energy minimum)

33
C11H21N
H 1.6488 2.1709 1.1032
C -1.2825 -0.2644 0.1969
C -0.4757 -2.8892 -1.3666
H -0.1117 -0.8460 -2.2267
H -0.4103 4.7591 0.1042
H -0.8834 2.5328 -0.4357
H -0.4067 2.1366 2.5351
C 1.0071 1.2928 1.1662
H 1.8083 -2.2838 -2.7089
H 0.7784 1.1355 -0.9775
H 0.4717 -1.3769 0.7094
C 0.1440 -0.7185 -0.1081
C -0.4169 1.7284 1.5177
C -0.9297 2.8425 0.6088
H -1.0789 -0.1455 2.3263
H 2.4273 -1.8638 -1.1050
H -1.9515 -1.1249 0.2494
H -1.6365 0.3536 -0.6348
H 1.1262 -4.4493 -1.7028
H 2.0962 0.1881 -0.3256
C 0.9082 -3.5387 -1.1494
C -1.3560 0.5209 1.5044
H -2.3825 0.8445 1.6939
H -0.2101 4.4257 1.6794
C 1.0675 0.4981 -0.1354
H -1.2287 -3.0469 -0.5959
C 0.2121 -1.4991 -1.4126
N -0.1060 4.0425 0.7485
H -0.9012 -3.1602 -2.3316
C 1.5591 -2.2311 -1.6501
H 1.1125 -3.7146 -0.0949
H -1.9883 3.0150 0.8413
H 1.3890 0.6654 1.9771

Harmonic vibrations (cm^-1): 54, 68, 90, 119, 160, 197, 217, 232, 293, 325, 349, 400, 423, 430, 474, 505, 626, 669, 764, 788, 796, 817, 856, 870, 908, 913, 934, 937, 948, 967, 969, 988, 1025, 1043, 1054, 1061, 1091, 1104, 1111, 1119, 1162, 1178, 1186, 1202, 1219, 1239, 1260, 1268, 1274, 1286, 1290, 1298, 1306, 1312, 1333, 1359, 1370, 1378, 1381, 1393, 1393, 1415, 1434, 1478, 1484, 1487, 1492, 1495, 1505, 1515, 1523, 1657, 2971, 2973, 2997, 3014, 3017, 3020, 3027, 3038, 3058, 3061, 3063, 3071, 3073, 3074, 3081, 3096, 3106, 3114, 3130, 3501, 3589
Zero-point energy: 193.5 kcal/mol
Entropy at 298.15 K (vibrations below 60 cm^-1 counted as 60): 453.8 J/(mol K)
Rotational constants (GHz): 2.202, 0.457, 0.426